Bonds broken and formed, computed (isolated molecules, 298.15 K, bond dissociation enthalpies in kJ/mol, machine-learned potential, ±2 kJ/mol)

NC(=O)C1COC1=O + hydrogen chloride (Cl) → O=C1OCC1Cl + formamide (NC=O)
Broken: C-C in NC(=O)C1COC1=O 367, Cl-H in hydrogen chloride (Cl) 431
Formed: C-Cl in O=C1OCC1Cl 333, C-H in formamide (NC=O) 393
ΔH = 798 - 726 = 72 kJ/mol

O=C(O)CC1COC1=O + methane (C) → COC(=O)CC1COC1=O + hydrogen ([H][H])
Broken: O-H in O=C(O)CC1COC1=O 465, C-H in methane (C) 438
Formed: O-C in COC(=O)CC1COC1=O 374, H-H in hydrogen ([H][H]) 435
ΔH = 903 - 809 = 94 kJ/mol

O=C1OCC1CF + hydrogen ([H][H]) → hydrogen fluoride (F) + CC1COC1=O
Broken: F-C in O=C1OCC1CF 466, H-H in hydrogen ([H][H]) 435
Formed: F-H in hydrogen fluoride (F) 570, C-H in CC1COC1=O 425
ΔH = 901 - 995 = -94 kJ/mol